Calculated bonds broken and formed (gas phase, 298.15 K, bond dissociation enthalpies in kJ/mol, ±2 kJ/mol)

COc1ccc(C2=CC2C)cc1 + ClCl → CC1C=C1Cl + COc1ccc(Cl)cc1: ΔH -51.7 kJ/mol
  broken: C-C in COc1ccc(C2=CC2C)cc1 492.9, Cl-Cl in ClCl 242.0
  formed: C-Cl in CC1C=C1Cl 378.5, C-Cl in COc1ccc(Cl)cc1 408.1

C=C(C=COC(C)=O)OC(C)=O + [H][H] → C=CC(=C)OC(C)=O + CC(=O)O: ΔH -67.6 kJ/mol
  broken: C-O in C=C(C=COC(C)=O)OC(C)=O 421.4, H-H in [H][H] 435.4
  formed: C-H in C=CC(=C)OC(C)=O 467.1, O-H in CC(=O)O 457.3

CC(=O)C(O)S(C)(=O)=O + OO → CS(=O)(=O)O + CC(=O)C(O)O: ΔH -295.9 kJ/mol
  broken: S-C in CC(=O)C(O)S(C)(=O)=O 216.3, O-O in OO 209.5
  formed: S-O in CS(=O)(=O)O 378.3, C-O in CC(=O)C(O)O 343.4